## Calculated enthalpies of isomers (gas phase, 298.15 K)

### C12H12O3 (±1 kJ/mol)

isomer: enthalpy above the lowest of these (kJ/mol)
O=CCOC(=O)/C=C\Cc1ccccc1: 7.0
O=CCOC(=O)/C=C/Cc1ccccc1: 0.0

### C10H9NO4S (±3 kJ/mol)

O=CCC(=O)SCc1ccc([N+](=O)[O-])cc1: 417.0
CS(=O)(=O)c1cccc(C(=O)OCC#N)c1: 197.7
CSC(=O)CC(=O)c1ccc([N+](=O)[O-])cc1: 392.1
O=C(O)C[C@@H]1C(=O)NC(=O)[C@H]1c1cccs1: 0.0
O=C(S)CCC(=O)c1ccc([N+](=O)[O-])cc1: 381.6
CS(=O)(=O)COC(=O)c1cccc(C#N)c1: 184.7
COC(=O)[C@@H]1C(=O)NC(=O)[C@H]1c1cccs1: 59.6
C#Cc1cccc(S(=O)(=O)NCC(=O)O)c1: 289.0

### C13H20N2O5S (±1.3 kJ/mol)

CC(=O)NC#C[C@@]1(S(C)(=O)=O)NCO[C@](C)(C(C)=O)[C@@H]1C: 7.2
CC(=O)NC#C[C@@]1(S(C)(=O)=O)NCO[C@@](C)(C(C)=O)[C@@H]1C: 0.0

### C5H7BrO2 (±1.5 kJ/mol)

O=C=C(Br)CCCO: 92.5
CCOC(=O)/C=C/Br: 0.0
C#CCCC(O)(O)Br: 110.0
CC(=O)OC/C=C\Br: 4.4
COCC(=O)/C=C/Br: 103.2

### C10H17N3OS (±1 kJ/mol)

CN(c1cc[nH]c1)[C@@](C)(N)[C@@H]1C[C@H](O)S1: 4.8
CN(c1cc[nH]c1)[C@@](C)(N)[C@H]1C[C@H](O)S1: 13.6
CN(c1cc[nH]c1)[C@@](C)(N)[C@H]1C[C@@H](O)S1: 0.0
CN(c1cc[nH]c1)[C@@](C)(N)[C@@H]1C[C@@H](O)S1: 17.7

### C6H7NO3 (±0.8 kJ/mol)

CC#CC/C(O)=C/[N+](=O)[O-]: 0.0
CC#CC/C(O)=C\[N+](=O)[O-]: 30.0